Computed forces (±0.009 eV/Å), one bond to hydrogen stretched or pressed. Atoms in the order of the SMILES, hydrogens last

| molecule | bond | relaxed length (Å) | length (Å) | force on H, away from its neighbour (eV/Å) | energy above the relaxed shape (eV) |
| --- | --- | --- | --- | --- | --- |
| CC(=O)O/C=C/C=C/C=C/c1ccc(N)cc1 | C6–H22 | 1.09 | 1.30 | -4.15 | 0.55 |
| CC(=O)NCC(=O)O/N=C/c1ccc(C#N)cc1 | N4–H22 | 1.00 | 1.31 | -5.71 | 1.17 |
| CCSCC(C)C | C4–H14 | 1.10 | 0.97 | 6.21 | 0.36 |
| C[Si](C)(C)CC(=O)/C=C/c1cccs1 | C3–H18 | 1.09 | 1.42 | -4.47 | 0.99 |
| C#C[C@@H]1C=CCC[C@@H]1OC(C)=O | C6–H18 | 1.09 | 0.97 | 6.22 | 0.36 |
| C[S@@](=O)[C@@H]1C=C1CC(=O)O | C5–H15 | 1.08 | 1.18 | -2.92 | 0.17 |